## Calculated electron affinities of radicals (isolated molecules, 298.15 K, machine-learned potential, ±0.02 eV)

radical	anion	electron affinity (eV)
COC(=O)[CH]C(=O)C=CCSC	COC(=O)[CH-]C(=O)C=CCSC	2.993
CC(O)(O)[CH]C(=O)O	CC(O)(O)[CH-]C(=O)O	2.446
CC(O)(O)CC([O])=O	CC(O)(O)CC(=O)[O-]	4.128